Calculated reaction energies (isolated molecules, 298.15 K, from a machine-learned potential, ±3 kJ/mol)

reaction                                                                  type                                                               reaction enthalpy (kJ/mol)  ΔG (kJ/mol)  log10 K
formaldehyde, C=O + CCC(O)CN(C)C = CN(C)CC(O)CC=O + methane, C            reverse of the exchange of groups with methane                     -43                         -38          6.7
CN(C)CC(=O)CC=O + hydrogen, [H][H] = CN(C)CC(O)CC=O                       reverse of the loss of hydrogen from the alcohol                   -72                         -35          6.1
COC(C)CC(O)OC = COC(C)CC=O + methanol, CO                                 reverse of the addition of methanol to the carbonyl group          62                          6            -1.0
COC(C)CCO = COC(C)CC=O + hydrogen, [H][H]                                 reverse of the hydrogenation of the C=O bond                       79                          41           -7.2
COC(O)CC(CCO)OC = COC(CC=O)CCO + methanol, CO                             reverse of the addition of methanol to the carbonyl group          55                          -1           0.1
COC(CC=NO)CCO + water, O = COC(CC=O)CCO + hydroxylamine, NO               reverse of the oxime formation                                     59                          53           -9.2
COCC(C)CC(O)C#N = COCC(C)CC=O + hydrogen cyanide, C#N                     reverse of the addition of hydrogen cyanide to the carbonyl group  60                          11           -2.0
formaldehyde, C=O + CCC(C)COC = COCC(C)CC=O + methane, C                  reverse of the exchange of groups with methane                     -49                         -44          7.7
COCC(CC(O)O)OC = COCC(CC=O)OC + water, O                                  reverse of the hydration of the carbonyl group                     42                          -6           1.0
COCC(CC=NO)OC + water, O = COCC(CC=O)OC + hydroxylamine, NO               reverse of the oxime formation                                     56                          54           -9.5
CSC(CC=O)COCCl + hydrogen chloride, Cl = COCC(CC=O)SC + chlorine, ClCl    reverse of the chlorination of a saturated carbon                  133                         129          -22.6
COC(Cl)C(CC=O)SC + hydrogen chloride, Cl = COCC(CC=O)SC + chlorine, ClCl  reverse of the chlorination of a saturated carbon                  141                         138          -24.1